Calculated positions (Å), relaxed molecules. Atoms in the order of the SMILES, hydrogens last

# NC(=O)c1ccc(C(F)(F)F)o1

atom  x (Å)   y (Å)   z (Å)
N1    -2.385  -0.438  -1.494
C2    -2.110  -0.915  -0.257
O3    -2.862  -1.612  0.394
C4    -0.788  -0.531  0.280
C5    -0.194  -0.822  1.466
C6    1.080   -0.181  1.442
C7    1.151   0.445   0.241
C8    2.212   1.273   -0.389
F9    3.252   1.379   0.437
F10   2.645   0.738   -1.534
F11   1.782   2.505   -0.673
O12   0.028   0.250   -0.488
H13   -1.745  0.159   -1.981
H14   -3.279  -0.654  -1.894
H15   -0.627  -1.420  2.247
H16   1.840   -0.180  2.201

Angles: N1–C2–O3 124°, N1–C2–C4 115°, O3–C2–C4 121°, C2–C4–C5 131°, C2–C4–O12 119°, C5–C4–O12 111°, C4–C5–C6 106°, C5–C6–C7 106°, C6–C7–C8 132°, C6–C7–O12 112°, C8–C7–O12 116°, C7–C8–F9 110°, C7–C8–F10 112°, C7–C8–F11 112°, F9–C8–F10 108°, F9–C8–F11 108°, F10–C8–F11 107°, C4–O12–C7 106°

# C#CCC(=O)CC(=O)[Si](C)(C)C

atom  x (Å)   y (Å)   z (Å)
C1    -1.306  -2.329  1.961
C2    -0.290  -1.849  2.396
C3    0.953   -1.262  2.886
C4    1.992   -0.998  1.801
O5    3.170   -1.026  2.069
C6    1.490   -0.670  0.416
C7    0.590   0.563   0.386
O8    0.541   1.310   1.350
Si9   -0.466  0.921   -1.181
C10   -1.874  -0.304  -1.167
C11   0.611   0.660   -2.683
C12   -1.066  2.672   -1.043
H13   -2.208  -2.753  1.595
H14   1.417   -1.890  3.643
H15   0.741   -0.289  3.333
H16   0.933   -1.519  0.013
H17   2.346   -0.490  -0.236
H18   -2.523  -0.150  -2.029
H19   -2.475  -0.193  -0.264
H20   -1.508  -1.331  -1.203
H21   0.046   0.851   -3.598
H22   1.471   1.331   -2.678
H23   0.983   -0.365  -2.735
H24   -1.711  2.932   -1.883
H25   -1.628  2.810   -0.120
H26   -0.228  3.369   -1.029

Angles: C1–C2–C3 178°, C2–C3–C4 114°, C3–C4–O5 120°, C3–C4–C6 118°, O5–C4–C6 122°, C4–C6–C7 113°, C6–C7–O8 120°, C6–C7–Si9 119°, O8–C7–Si9 121°, C7–Si9–C10 107°, C7–Si9–C11 108°, C7–Si9–C12 107°, C10–Si9–C11 110°, C10–Si9–C12 112°, C11–Si9–C12 112°

# C[S@@](=O)C[C@H](N)C1CC1

atom  x (Å)   y (Å)   z (Å)
C1    0.775   -2.745  0.359
S2    1.512   -1.918  -1.055
O3    0.555   -2.098  -2.181
C4    1.334   -0.217  -0.450
C5    -0.087  0.332   -0.540
N6    -0.363  0.681   -1.927
C7    -0.218  1.560   0.320
C8    -1.581  1.936   0.826
C9    -0.540  1.406   1.776
H10   -0.236  -2.376  0.517
H11   1.396   -2.580  1.237
H12   0.748   -3.804  0.113
H13   1.706   -0.217  0.577
H14   1.990   0.394   -1.069
H15   -0.785  -0.419  -0.143
H16   -1.286  1.090   -1.995
H17   -0.348  -0.162  -2.491
H18   0.438   2.374   0.040
H19   -2.401  1.279   0.573
H20   -1.836  2.983   0.884
H21   -0.092  2.095   2.474
H22   -0.679  0.402   2.153

Angles: C1–S2–O3 106°, C1–S2–C4 97°, O3–S2–C4 108°, S2–C4–C5 114°, C4–C5–N6 109°, C4–C5–C7 110°, N6–C5–C7 109°, C5–C7–C8 118°, C5–C7–C9 119°, C8–C7–C9 60°, C7–C8–C9 60°, C7–C9–C8 60°